# Proton affinities of OCC(=S)c1ccc(C(F)(F)F)cc1 (computed, isolated molecules, 298.15 K, ±0.6 kcal/mol)

ion formed: atom, proton affinity (kcal/mol)
OCC(=[SH+])c1ccc(C(F)(F)F)cc1: S, 203.1